# Tautomers (calculated, gas phase, 298.15 K, ±0.4 kcal/mol)

tautomer A: tautomer B | ΔH (A to B) (kcal/mol) | ΔG (A to B) (kcal/mol)
CSCC(N)C=CO: CSCC(N)CC=O | -7.1 | -7.5
OCOC(O)=C(O)S: O=C(OCO)C(O)S | -25.0 | -24.8
O=C(S)C(O)OCO: O=C(OCO)C(O)S | -9.2 | -9.0
OCOC(O)C(O)=S: O=C(OCO)C(O)S | -12.5 | -13.0
NC1CCN=C(O)C1: NC1CCNC(=O)C1 | -9.4 | -9.5
NC1C=C(O)NCC1: NC1CCNC(=O)C1 | -21.5 | -21.4
COC=C(C)O: C=C(O)COC | 2.9 | 3.5
COCC(C)=O: C=C(O)COC | 10.1 | 11.2
C=CC1=NOC(=O)C1: C=Cc1cc(O)on1 | 6.4 | 6.3
C=Cc1cc(=O)o[nH]1: C=Cc1cc(O)on1 | 0.2 | 0.1